Conformers of C=C[C@@H](CC(=O)O)C[C@H](C=C)c1cccs1, calculated (gas phase, atoms numbered as in the SMILES, hydrogens last, machine-learned potential, ±0.1 kcal/mol)

conformer	shape	ΔE (kcal/mol)
1	C1-C2-C3-C4 117°; C2-C3-C4-C5 -57°; C3-C4-C5-O6 120°; C4-C5-O7-H23 179°; C2-C3-C8-C9 63°	0.00
2	C1-C2-C3-C4 115°; C2-C3-C4-C5 -58°; C3-C4-C5-O6 120°; C4-C5-O7-H23 179°; C2-C3-C8-C9 62°	0.08
3	C1-C2-C3-C4 115°; C2-C3-C4-C5 63°; C3-C4-C5-O6 -4°; C4-C5-O7-H23 179°; C2-C3-C8-C9 64°	0.15
4	C1-C2-C3-C4 113°; C2-C3-C4-C5 -67°; C3-C4-C5-O6 -37°; C4-C5-O7-H23 178°; C2-C3-C8-C9 63°	0.58
5	C1-C2-C3-C4 109°; C2-C3-C4-C5 -65°; C3-C4-C5-O6 -43°; C4-C5-O7-H23 178°; C2-C3-C8-C9 176°	1.58